**Calculated acidities of CCCC(C)CC(N)=O (gas phase, 298.15 K, from a machine-learned potential, ±0.5 kcal/mol)**

ion formed,atom,deprotonation enthalpy (kcal/mol)
CCCC(C)CC([NH-])=O,N,359.9
CCCC(C)[CH-]C(N)=O,C,371.5